Calculated positions (nm), a relaxed molecule. Atoms in no particular order

{"atoms": ["O", "O", "H", "H", "C", "C", "H", "H", "C", "C", "C", "H", "H", "C", "H", "H"],
 "positions": [[-0.1498, -0.2181, 0.0591], [0.0518, 0.336, 0.0175], [0.0389, 0.0171, -0.2075], [-0.0315, -0.1545, -0.1047], [0.0506, 0.112, -0.156], [0.01, 0.1045, -0.0124], [-0.0168, 0.223, 0.1697], [-0.0573, 0.0064, 0.1597], [0.0153, 0.2305, 0.0643], [-0.0159, -0.2559, 0.0889], [-0.0303, -0.0044, 0.055], [0.015, -0.2383, 0.1911], [0.017, -0.3487, 0.044], [-0.0431, -0.1408, 0.002], [-0.0085, 0.1878, -0.2072], [0.1546, 0.1435, -0.1636]]}

SMILES: C/C(C=O)=C\[C@H]1CO1